## Tautomeric equilibria (computed, gas phase, 298.15 K, ±1.5 to 4 kJ/mol)

tautomer A: tautomer B, ΔH (A to B) (kJ/mol), ΔG (A to B) (kJ/mol)
NC(=CO)C(=O)NCO: NC(C=O)C(=O)NCO, 4, 2
N=C(CO)C(O)=NCO: NC(C=O)C(=O)NCO, -72, -70
N=C(CO)C(=O)NCO: NC(C=O)C(=O)NCO, -21, -20
NC(C=O)=C(O)NCO: NC(C=O)C(=O)NCO, -21, -24
NC1C=C(O)N(C=O)CC1: NC1CCN(C=O)C(=O)C1, -64, -66
COC1COSC1Cc1cc(C=C2NC=NO2)c(C(=O)O)cn1: COC1COSC1Cc1cc(Cc2ncno2)c(C(=O)O)cn1, -80, -84
COC1COSC1C=C1C=C(Cc2ncno2)C(C(=O)O)C=N1: COC1COSC1Cc1cc(Cc2ncno2)c(C(=O)O)cn1, -119, -116
COC1COSC1C=C1C=C(C=C2NC=NO2)C(C(=O)O)=CN1: COC1COSC1Cc1cc(Cc2ncno2)c(C(=O)O)cn1, -152, -149
COC1COSC1C=c1cc(C=C2N=CNO2)c(=C(O)O)cn1: COC1COSC1Cc1cc(Cc2ncno2)c(C(=O)O)cn1, -279, -278
C=C(O)C=C(O)OC(O)=CBr: CC(=O)CC(=O)OC(=O)CBr, -197, -199
C=C(O)C=C(O)OC(=O)CBr: CC(=O)CC(=O)OC(=O)CBr, -99, -102
CC(O)=CC(=O)OC(=O)CBr: CC(=O)CC(=O)OC(=O)CBr, 10, 6
C=C(O)CC(=O)OC(O)=CBr: CC(=O)CC(=O)OC(=O)CBr, -119, -123
NCCNC(O)=NCc1ccccc1: NCCNC(=O)NCc1ccccc1, -65, -65
NCCN=C(O)NCc1ccccc1: NCCNC(=O)NCc1ccccc1, -55, -59
CC(=O)Oc1nc2cc(N(C)C)ccc2[nH]1: CC(=O)Oc1nc2ccc(N(C)C)cc2[nH]1, -2, -1
C=C(O)Oc1nc2cc(N(C)C)ccc2[nH]1: CC(=O)Oc1nc2ccc(N(C)C)cc2[nH]1, -90, -92
C=C(O)Oc1nc2ccc(N(C)C)cc2[nH]1: CC(=O)Oc1nc2ccc(N(C)C)cc2[nH]1, -88, -90
C=C(O)Oc1cc(C)ccn1: CC(=O)Oc1cc(C)ccn1, -84, -90
COc1ccc(C(Cc2cccs2)=C(O)O)cc1: COc1ccc(C(Cc2cccs2)C(=O)O)cc1, -94, -92
C=C(O)OC(C)OC(F)(F)F: CC(=O)OC(C)OC(F)(F)F, -111, -114
CS(=O)(=O)COC(=O)C(O)=[N+]([O-])O: CS(=O)(=O)COC(=O)C(O)[N+](=O)[O-], -36, -39
CS(=O)(=O)COC(O)=C(O)[N+](=O)[O-]: CS(=O)(=O)COC(=O)C(O)[N+](=O)[O-], -66, -68
CS(=O)(=O)COC(O)C(=O)[N+](=O)[O-]: CS(=O)(=O)COC(=O)C(O)[N+](=O)[O-], -64, -64
C[Si](C)(C)CN=C=[N+]([O-])O: C[Si](C)(C)CN=C[N+](=O)[O-], -153, -150
CC(C)(C)NC(=N)S: CC(C)(C)NC(N)=S, -40, -38
CC(C)(C)N=C(N)S: CC(C)(C)NC(N)=S, -50, -50